Effects of one substituent (calculated, gas phase, 298.15 K, machine-learned potential, ±2 kJ/mol)

**Bond dissociation enthalpy**

substituent: molecule | product | bond dissociation enthalpy (kJ/mol)
formyl: COC(=O)C(=O)C=O | CO[C]=O + O=[C]C=O | 314
methoxycarbonyl: COC(=O)C(=O)C(=O)OC | CO[C]=O + COC(=O)[C]=O | 323
propynyl: CC#CC(=O)C(=O)OC | CC#C[C]=O + CO[C]=O | 323
H: COC(=O)C=O | CO[C]=O + [CH]=O | 330
4-methylphenyl: COC(=O)C(=O)c1ccc(C)cc1 | CO[C]=O + Cc1ccc([C]=O)cc1 | 332
4-chlorophenyl: COC(=O)C(=O)c1ccc(Cl)cc1 | CO[C]=O + O=[C]c1ccc(Cl)cc1 | 332
2-hydroxyethyl: COC(=O)C(=O)CCO | CO[C]=O + O=[C]CCO | 337
cyclopropyl: COC(=O)C(=O)C1CC1 | CO[C]=O + O=[C]C1CC1 | 338

**Proton affinity**

substituent: molecule | product | proton affinity (kJ/mol)
cyano: N#CCOC(=O)C(N)O | N#CCOC(=O)C([NH3+])O | 860
trifluoromethyl: NC(O)C(=O)OCC(F)(F)F | [NH3+]C(O)C(=O)OCC(F)(F)F | 868
fluoro: NC(O)C(=O)OCF | [NH3+]C(O)C(=O)OCF | 871
bromo: NC(O)C(=O)OCBr | [NH3+]C(O)C(=O)OCBr | 872
chloro: NC(O)C(=O)OCCl | [NH3+]C(O)C(=O)OCCl | 872
nitro: NC(O)C(=O)OC[N+](=O)[O-] | [NH3+]C(O)C(=O)OC[N+](=O)[O-] | 877
hydroxy: NC(O)C(=O)OCO | [NH3+]C(O)C(=O)OCO | 879
mercapto: NC(O)C(=O)OCS | [NH3+]C(O)C(=O)OCS | 882
ethynyl: C#CCOC(=O)C(N)O | C#CCOC(=O)C([NH3+])O | 886
H: COC(=O)C(N)O | COC(=O)C([NH3+])O | 886
methoxy: COCOC(=O)C(N)O | COCOC(=O)C([NH3+])O | 889
methylthio: CSCOC(=O)C(N)O | CSCOC(=O)C([NH3+])O | 889
methyl: CCOC(=O)C(N)O | CCOC(=O)C([NH3+])O | 893
ethyl: CCCOC(=O)C(N)O | CCCOC(=O)C([NH3+])O | 894
vinyl: C=CCOC(=O)C(N)O | C=CCOC(=O)C([NH3+])O | 894
isopropyl: CC(C)COC(=O)C(N)O | CC(C)COC(=O)C([NH3+])O | 894
tert-butyl: CC(C)(C)COC(=O)C(N)O | CC(C)(C)COC(=O)C([NH3+])O | 896
cyclopropyl: NC(O)C(=O)OCC1CC1 | [NH3+]C(O)C(=O)OCC1CC1 | 898
amino: NCOC(=O)C(N)O | NCOC(=O)C([NH3+])O | 898
phenyl: NC(O)C(=O)OCc1ccccc1 | [NH3+]C(O)C(=O)OCc1ccccc1 | 900
methylsulfonyl: CS(=O)(=O)COC(=O)C(N)O | CS(=O)(=O)COC(=O)C([NH3+])O | 909
formyl: NC(O)C(=O)OCC=O | [NH3+]C(O)C(=O)OCC=O | 912
hydroxymethyl: NC(O)C(=O)OCCO | [NH3+]C(O)C(=O)OCCO | 913
acetoxy: CC(=O)OCOC(=O)C(N)O | CC(=O)OCOC(=O)C([NH3+])O | 914
carboxy: NC(O)C(=O)OCC(=O)O | [NH3+]C(O)C(=O)OCC(=O)O | 916
methoxycarbonyl: COC(=O)COC(=O)C(N)O | COC(=O)COC(=O)C([NH3+])O | 927
acetyl: CC(=O)COC(=O)C(N)O | CC(=O)COC(=O)C([NH3+])O | 928
carbamoyl: NC(=O)COC(=O)C(N)O | NC(=O)COC(=O)C([NH3+])O | 930
benzyl: NC(O)C(=O)OCCc1ccccc1 | [NH3+]C(O)C(=O)OCCc1ccccc1 | 930
acetamido: CC(=O)NCOC(=O)C(N)O | CC(=O)NCOC(=O)C([NH3+])O | 935
aminomethyl: NCCOC(=O)C(N)O | NCCOC(=O)C([NH3+])O | 937

nitro: C=Cc1nc([N+](=O)[O-])c[nH]1 | C=Cc1[nH]cc([N+](=O)[O-])[nH+]1 | 895
cyano: C=Cc1nc(C#N)c[nH]1 | C=Cc1[nH]cc(C#N)[nH+]1 | 899
trifluoromethyl: C=Cc1nc(C(F)(F)F)c[nH]1 | C=Cc1[nH]cc(C(F)(F)F)[nH+]1 | 912
fluoro: C=Cc1nc(F)c[nH]1 | C=Cc1[nH]cc(F)[nH+]1 | 916
methylsulfonyl: C=Cc1nc(S(C)(=O)=O)c[nH]1 | C=Cc1[nH]cc(S(C)(=O)=O)[nH+]1 | 920
chloro: C=Cc1nc(Cl)c[nH]1 | C=Cc1[nH]cc(Cl)[nH+]1 | 932
formyl: C=Cc1nc(C=O)c[nH]1 | C=Cc1[nH]cc(C=O)[nH+]1 | 935
bromo: C=Cc1nc(Br)c[nH]1 | C=Cc1[nH]cc(Br)[nH+]1 | 936
carboxy: C=Cc1nc(C(=O)O)c[nH]1 | C=Cc1[nH]cc(C(=O)O)[nH+]1 | 939
carbamoyl: C=Cc1nc(C(N)=O)c[nH]1 | C=Cc1[nH]cc(C(N)=O)[nH+]1 | 940
hydroxy: C=Cc1nc(O)c[nH]1 | C=Cc1[nH]cc(O)[nH+]1 | 942
acetyl: C=Cc1nc(C(C)=O)c[nH]1 | C=Cc1[nH]cc(C(C)=O)[nH+]1 | 949
ethynyl: C#Cc1c[nH]c(C=C)n1 | C#Cc1c[nH]c(C=C)[nH+]1 | 953
acetoxy: C=Cc1nc(OC(C)=O)c[nH]1 | C=Cc1[nH]cc(OC(C)=O)[nH+]1 | 957
H: C=Cc1ncc[nH]1 | C=Cc1[nH]cc[nH+]1 | 958
methoxycarbonyl: C=Cc1nc(C(=O)OC)c[nH]1 | C=Cc1[nH]cc(C(=O)OC)[nH+]1 | 958
methylthio: C=Cc1nc(SC)c[nH]1 | C=Cc1[nH]cc(SC)[nH+]1 | 962
methoxy: C=Cc1nc(OC)c[nH]1 | C=Cc1[nH]cc(OC)[nH+]1 | 962
vinyl: C=Cc1c[nH]c(C=C)n1 | C=Cc1c[nH]c(C=C)[nH+]1 | 964
amino: C=Cc1nc(N)c[nH]1 | C=Cc1[nH]cc(N)[nH+]1 | 966
phenyl: C=Cc1nc(-c2ccccc2)c[nH]1 | C=Cc1[nH]cc(-c2ccccc2)[nH+]1 | 969
acetamido: C=Cc1nc(NC(C)=O)c[nH]1 | C=Cc1[nH]cc(NC(C)=O)[nH+]1 | 970
cyclopropyl: C=Cc1nc(C2CC2)c[nH]1 | C=Cc1[nH]cc(C2CC2)[nH+]1 | 971
hydroxymethyl: C=Cc1nc(CO)c[nH]1 | C=Cc1[nH]cc(CO)[nH+]1 | 972
methyl: C=Cc1nc(C)c[nH]1 | C=Cc1[nH]cc(C)[nH+]1 | 972
ethyl: C=Cc1nc(CC)c[nH]1 | C=Cc1[nH]cc(CC)[nH+]1 | 975
isopropyl: C=Cc1nc(C(C)C)c[nH]1 | C=Cc1[nH]cc(C(C)C)[nH+]1 | 977
dimethylamino: C=Cc1nc(N(C)C)c[nH]1 | C=Cc1[nH]cc(N(C)C)[nH+]1 | 977
tert-butyl: C=Cc1nc(C(C)(C)C)c[nH]1 | C=Cc1[nH]cc(C(C)(C)C)[nH+]1 | 979
benzyl: C=Cc1nc(Cc2ccccc2)c[nH]1 | C=Cc1[nH]cc(Cc2ccccc2)[nH+]1 | 984
aminomethyl: C=Cc1nc(CN)c[nH]1 | C=Cc1[nH]cc(CN)[nH+]1 | 988